Proton affinities, calculated (gas phase, 298.15 K, ±0.02 eV):

c1cc2c(o1)NCC2

{"ion_formed": "c1cc2c(o1)[NH2+]CC2", "atom": "N", "proton_affinity_ev": 9.320}

c1cc2c(o1)OCC2

{"ion_formed": "c1cc2c(o1)[OH+]CC2", "atom": "O", "proton_affinity_ev": 7.821}